Deprotonation enthalpies, calculated (isolated molecules, 298.15 K, ±2 kJ/mol)

CC(=O)CCC(=O)C(=O)CCO:

ion formed: atom; deprotonation enthalpy (kJ/mol)
CC(=O)C[CH-]C(=O)C(=O)CCO: C; 1423.7
CC(=O)CCC(=O)C(=O)[CH-]CO: C; 1435.2
[CH2-]C(=O)CCC(=O)C(=O)CCO: C; 1436.6
CC(=O)[CH-]CC(=O)C(=O)CCO: C; 1440.8

CC(=O)CCC(=O)C(=O)C[Si](C)(C)C:

CC(=O)CCC(=O)C(=O)[CH-][Si](C)(C)C: C; 1445.5
[CH2-]C(=O)CCC(=O)C(=O)C[Si](C)(C)C: C; 1459.8
CC(=O)[CH-]CC(=O)C(=O)C[Si](C)(C)C: C; 1460.7
CC(=O)C[CH-]C(=O)C(=O)C[Si](C)(C)C: C; 1468.6

CC(=O)NCC(=O)C(=O)CCc1ccccc1:

CC(=O)N[CH-]C(=O)C(=O)CCc1ccccc1: C; 1418.9
CC(=O)[N-]CC(=O)C(=O)CCc1ccccc1: N; 1437.2
CC(=O)NCC(=O)C(=O)[CH-]Cc1ccccc1: C; 1438.2
[CH2-]C(=O)NCC(=O)C(=O)CCc1ccccc1: C; 1543.2